Calculated conformers (isolated molecules, atoms numbered as in the SMILES, hydrogens last, machine-learned potential, ±0.004 eV)

**C#CC[C@@H]1NC(=O)[C@H]1CO**

| conformer | shape | energy above the lowest (eV) |
| --- | --- | --- |
| 1 | C2-C3-C4-N5 -66°; C6-C8-C9-O10 46°; C8-C9-O10-H19 -72° | 0.000 |
| 2 | C2-C3-C4-N5 -67°; C6-C8-C9-O10 -67°; C8-C9-O10-H19 52° | 0.007 |
| 3 | C2-C3-C4-N5 172°; C6-C8-C9-O10 -67°; C8-C9-O10-H19 52° | 0.014 |
| 4 | C2-C3-C4-N5 -65°; C6-C8-C9-O10 170°; C8-C9-O10-H19 179° | 0.048 |

19
C#CC[C@@H]1NC(=O)[C@H]1CO conformer 1, 0.000 eV
C -0.514 0.323 -3.785
C -0.278 -0.277 -2.767
C 0.007 -0.950 -1.501
C -0.168 -0.009 -0.322
N 0.801 1.093 -0.276
C 1.241 0.811 0.986
O 1.944 1.401 1.767
C 0.398 -0.473 1.043
C -0.550 -0.521 2.223
O -1.253 0.698 2.384
H -0.722 0.833 -4.692
H 1.031 -1.326 -1.512
H -0.660 -1.805 -1.381
H -1.198 0.341 -0.245
H 0.845 1.949 -0.804
H 0.997 -1.382 0.977
H -1.305 -1.291 2.073
H 0.014 -0.770 3.125
H -0.630 1.355 2.707

19
C#CC[C@@H]1NC(=O)[C@H]1CO conformer 2, 0.007 eV
C -3.577 -1.557 -0.105
C -2.389 -1.555 0.097
C -0.948 -1.486 0.324
C -0.437 -0.063 0.175
N -0.524 0.472 -1.188
C 0.812 0.727 -1.302
O 1.481 1.295 -2.130
C 1.098 0.123 0.077
C 1.760 1.135 0.991
O 3.058 1.440 0.527
H -4.625 -1.581 -0.273
H -0.714 -1.850 1.326
H -0.431 -2.128 -0.392
H -0.907 0.590 0.913
H -1.311 0.790 -1.730
H 1.664 -0.807 0.044
H 1.870 0.741 2.000
H 1.138 2.036 1.047
H 2.982 1.678 -0.404

19
C#CC[C@@H]1NC(=O)[C@H]1CO conformer 3, 0.014 eV
C -0.110 3.272 -0.827
C 0.629 2.326 -0.721
C 1.475 1.146 -0.556
C 0.808 0.135 0.362
N 1.490 -1.165 0.437
C 0.394 -1.887 0.043
O 0.153 -3.068 0.011
C -0.421 -0.615 -0.208
C -1.705 -0.610 0.598
O -2.579 -1.620 0.140
H -0.747 4.114 -0.931
H 1.660 0.679 -1.524
H 2.442 1.442 -0.146
H 0.617 0.574 1.343
H 2.296 -1.460 0.964
H -0.618 -0.412 -1.260
H -2.228 0.338 0.485
H -1.469 -0.743 1.660
H -2.084 -2.447 0.129

19
C#CC[C@@H]1NC(=O)[C@H]1CO conformer 4, 0.048 eV
C -1.032 3.535 1.003
C -0.465 2.689 0.358
C 0.200 1.613 -0.372
C -0.219 0.251 0.156
N 0.195 -0.023 1.533
C 0.964 -1.111 1.230
O 1.595 -1.886 1.898
C 0.655 -0.953 -0.271
C -0.064 -2.117 -0.895
O -0.479 -1.705 -2.190
H -1.524 4.296 1.557
H -0.045 1.673 -1.433
H 1.282 1.720 -0.273
H -1.285 0.091 -0.009
H -0.054 0.404 2.410
H 1.523 -0.671 -0.865
H -0.925 -2.394 -0.278
H 0.609 -2.976 -0.946
H -0.931 -2.436 -2.614

**C#CC[C@@H]1NC(=O)[C@H]1Cl**

| conformer | shape | energy above the lowest (eV) |
| --- | --- | --- |
| 1 | C2-C3-C4-N5 -67° | 0.000 |
| 2 | C2-C3-C4-N5 53° | 0.013 |
| 3 | C2-C3-C4-N5 171° | 0.025 |

15
C#CC[C@@H]1NC(=O)[C@H]1Cl conformer 1, 0.000 eV
C -1.037 1.980 -2.284
C -0.691 0.924 -1.818
C -0.272 -0.325 -1.188
C -0.352 -0.222 0.326
N 0.597 0.714 0.928
C 1.216 -0.197 1.738
O 2.070 -0.123 2.573
C 0.363 -1.334 1.129
Cl -0.623 -2.227 2.279
H -1.345 2.901 -2.713
H -0.909 -1.144 -1.526
H 0.754 -0.557 -1.481
H -1.378 -0.063 0.654
H 0.682 1.715 0.858
H 0.925 -2.041 0.526

15
C#CC[C@@H]1NC(=O)[C@H]1Cl conformer 2, 0.013 eV
C 0.965 2.504 -0.105
C 0.130 1.730 -0.497
C -0.859 0.754 -0.946
C -0.713 -0.600 -0.262
N -0.684 -0.583 1.199
C 0.547 -1.164 1.336
O 1.208 -1.492 2.278
C 0.710 -1.206 -0.199
Cl 0.906 -2.808 -0.899
H 1.696 3.196 0.235
H -1.864 1.141 -0.764
H -0.770 0.605 -2.024
H -1.442 -1.301 -0.667
H -1.325 -0.221 1.886
H 1.494 -0.554 -0.571

15
C#CC[C@@H]1NC(=O)[C@H]1Cl conformer 3, 0.025 eV
C 2.192 1.206 1.862
C 1.429 0.346 1.503
C 0.474 -0.650 1.026
C -0.597 -0.007 0.160
N -1.479 -0.958 -0.520
C -1.200 -0.533 -1.793
O -1.625 -0.824 -2.873
C -0.148 0.458 -1.246
Cl -0.460 2.141 -1.647
H 2.871 1.955 2.185
H 0.990 -1.417 0.445
H 0.006 -1.151 1.875
H -1.127 0.776 0.701
H -2.207 -1.563 -0.179
H 0.881 0.221 -1.498

**C#CC[C@@H]1NC(=O)[C@@H]1Oc1ccccc1**

| conformer | shape | energy above the lowest (eV) |
| --- | --- | --- |
| 1 | C2-C3-C4-N5 -67°; C6-C8-O9-C10 89°; C8-O9-C10-C11 -26° | 0.000 |
| 2 | C2-C3-C4-N5 -64°; C6-C8-O9-C10 178°; C8-O9-C10-C11 -174° | 0.024 |
| 3 | C2-C3-C4-N5 180°; C6-C8-O9-C10 92°; C8-O9-C10-C11 -32° | 0.047 |

**C#CC[C@@H]1NC(=O)[C@@H]1P(C)C**

| conformer | shape | energy above the lowest (eV) |
| --- | --- | --- |
| 1 | C2-C3-C4-N5 -66°; C6-C8-P9-C10 173° | 0.000 |
| 2 | C2-C3-C4-N5 -178°; C6-C8-P9-C10 65° | 0.012 |
| 3 | C2-C3-C4-N5 -179°; C6-C8-P9-C10 76° | 0.038 |
| 4 | C2-C3-C4-N5 37°; C6-C8-P9-C10 168° | 0.136 |

**C#CC[C@@H]1NC(=O)[C@H]1P(C)C**

| conformer | shape | energy above the lowest (eV) |
| --- | --- | --- |
| 1 | C2-C3-C4-N5 -67°; C6-C8-P9-C10 34° | 0.000 |
| 2 | C2-C3-C4-N5 52°; C6-C8-P9-C10 33° | 0.028 |
| 3 | C2-C3-C4-N5 171°; C6-C8-P9-C10 34° | 0.033 |
| 4 | C2-C3-C4-N5 173°; C6-C8-P9-C10 -176° | 0.039 |
| 5 | C2-C3-C4-N5 -66°; C6-C8-P9-C10 -76° | 0.047 |

**C#CC[C@@H]1NC(=O)[C@H]1[SiH3]**

| conformer | shape | energy above the lowest (eV) |
| --- | --- | --- |
| 1 | C2-C3-C4-N5 -66° | 0.000 |
| 2 | C2-C3-C4-N5 172° | 0.007 |
| 3 | C2-C3-C4-N5 53° | 0.030 |

18
C#CC[C@@H]1NC(=O)[C@H]1[SiH3] conformer 1, 0.000 eV
C -3.580 -0.648 -0.881
C -2.678 -0.151 -0.254
C -1.537 0.408 0.465
C -0.227 0.028 -0.209
N 0.076 -1.399 -0.168
C 1.216 -1.274 0.579
O 2.015 -2.069 0.995
C 1.064 0.257 0.628
Si 2.452 1.195 -0.210
H -4.387 -1.076 -1.422
H -1.530 0.035 1.491
H -1.620 1.496 0.506
H -0.194 0.438 -1.221
H -0.353 -2.192 -0.615
H 0.874 0.626 1.637
H 2.060 2.611 -0.365
H 3.684 1.109 0.591
H 2.664 0.605 -1.546

18
C#CC[C@@H]1NC(=O)[C@H]1[SiH3] conformer 2, 0.007 eV
C 1.593 2.471 1.372
C 0.564 1.845 1.379
C -0.667 1.060 1.327
C -0.764 0.291 0.018
N -1.870 -0.666 -0.036
C -1.072 -1.768 -0.230
O -1.321 -2.926 -0.426
C 0.204 -0.917 -0.139
Si 1.268 -0.953 -1.681
H 2.496 3.029 1.382
H -0.696 0.350 2.156
H -1.529 1.720 1.433
H -0.750 0.981 -0.828
H -2.851 -0.539 -0.222
H 0.791 -1.123 0.756
H 0.408 -0.623 -2.835
H 1.859 -2.290 -1.858
H 2.337 0.057 -1.567

18
C#CC[C@@H]1NC(=O)[C@H]1[SiH3] conformer 3, 0.030 eV
C 0.780 1.162 2.836
C -0.090 0.588 2.231
C -1.115 -0.111 1.462
C -0.599 -0.641 0.127
N 0.601 -1.468 0.197
C 1.403 -0.603 -0.499
O 2.565 -0.627 -0.799
C 0.223 0.352 -0.746
Si -0.296 0.520 -2.536
H 1.543 1.667 3.374
H -1.507 -0.943 2.050
H -1.953 0.561 1.269
H -1.419 -1.133 -0.399
H 0.818 -2.309 0.706
H 0.380 1.320 -0.269
H 0.710 1.280 -3.297
H -0.452 -0.833 -3.105
H -1.595 1.219 -2.603